## Proton affinities of C=CCOC=CF (computed, gas phase, 298.15 K, from a machine-learned potential, ±0.4 kcal/mol)

ion formed: atom; proton affinity (kcal/mol)
- C=CC[OH+]C=CF: O; 187.5